## Geometry and vibrations (computed, gas phase, Å, at the energy minimum)

### CC(=O)N(C(=O)c1nnns1)c1cc(S(C)(=O)=O)ncc1/C=N/O, C11H10N6O5S2

34
CC(=O)N(C(=O)c1nnns1)c1cc(S(C)(=O)=O)ncc1/C=N/O
C 1.418 1.985 0.428
C 0.164 -0.185 -2.352
H -1.191 0.922 -3.514
O -3.416 -2.317 1.573
C 1.848 -1.027 -0.767
H -0.254 2.442 2.420
N 4.527 -1.818 -3.431
H -1.562 -1.619 0.057
O -4.547 -0.117 1.794
S 3.299 -2.598 -2.595
H 3.746 1.857 -1.398
C -1.245 -0.702 0.534
H -0.855 1.650 -1.922
O 3.270 2.386 -0.737
H 1.585 2.920 0.957
H -4.231 -1.518 4.219
C 2.860 -1.136 -1.872
C -3.304 -1.071 3.867
C -1.949 -0.186 1.611
C -1.028 0.720 -2.462
N -1.614 0.911 2.279
H -2.454 -1.698 4.119
S -3.461 -0.991 2.116
N 3.634 -0.146 -2.249
H -1.913 0.249 -2.038
N 0.587 -0.492 -1.041
C 0.263 1.158 0.777
C -0.525 1.552 1.865
O 0.742 -0.647 -3.304
O 2.145 -1.400 0.340
N 2.213 1.565 -0.480
N 4.565 -0.579 -3.143
C -0.129 -0.008 0.099
H -3.188 -0.062 4.250

Harmonic vibrations (cm^-1): 27, 28, 50, 56, 62, 69, 82, 90, 112, 122, 126, 153, 166, 178, 193, 199, 216, 238, 242, 264, 288, 313, 350, 371, 376, 407, 434, 440, 464, 492, 508, 533, 558, 579, 595, 611, 640, 648, 678, 681, 692, 704, 744, 762, 774, 797, 843, 906, 926, 932, 942, 962, 977, 982, 995, 1025, 1052, 1058, 1070, 1113, 1138, 1190, 1222, 1245, 1278, 1281, 1296, 1301, 1319, 1332, 1350, 1378, 1389, 1408, 1452, 1454, 1465, 1471, 1487, 1492, 1517, 1586, 1629, 1684, 1762, 1786, 3057, 3065, 3127, 3130, 3170, 3174, 3179, 3187, 3214, 3649
Zero-point energy: 142.6 kcal/mol
Entropy at 298.15 K (vibrations below 60 cm^-1 counted as 60): 667.0 J/(mol K)
Rotational constants (GHz): 0.453, 0.117, 0.108

### CC(=O)N(C(C)C)[C@@H]1CCC[C@H](S[C@H]2CCCCCCO2)CC1, C19H35NO2S

58
CC(=O)N(C(C)C)[C@@H]1CCC[C@H](S[C@H]2CCCCCCO2)CC1
C 0.228 1.852 1.060
C 3.021 1.644 -2.737
H 4.072 1.364 -2.658
H -2.858 0.644 2.083
H -0.636 0.228 -4.160
H -2.529 -2.369 4.737
H 0.668 0.191 -6.225
H -1.448 2.515 2.191
C 0.386 0.612 -4.165
C 0.704 0.901 -0.037
H 1.133 -1.191 -0.251
C -2.698 -0.266 4.973
H 0.197 -2.051 1.725
H -3.684 -0.211 4.514
C 0.933 0.375 -2.755
H 1.791 0.992 -0.091
H -2.584 -4.148 3.514
O 2.336 0.403 -2.619
H 4.152 1.726 -5.509
C 2.784 2.431 -4.017
H 0.054 -0.775 4.970
C -1.277 1.881 1.317
C -1.026 -0.409 2.403
C 0.228 -0.965 1.670
H 1.041 -1.163 -5.186
H 3.440 3.304 -3.959
H 2.772 2.282 -1.884
C 1.161 -0.081 -5.288
H 2.615 2.247 -6.150
N -1.806 -1.493 3.022
H -0.577 -0.838 -0.306
H 0.745 1.570 1.981
H 0.301 1.677 -4.372
C -2.358 -2.432 2.209
H -2.151 0.022 0.614
H -2.821 -0.314 6.055
H -3.542 -4.160 2.025
C -1.912 0.508 1.555
H 0.677 -0.640 -2.454
H -0.069 -2.529 4.810
C 0.351 -0.577 0.200
H 1.773 2.830 -4.003
H -4.031 -3.145 3.392
C -3.181 -3.539 2.836
H 1.125 -0.651 2.211
H 2.990 -0.163 -6.377
C 2.658 0.220 -5.409
H -2.161 0.654 4.740
H 3.201 -0.341 -4.653
C -1.941 -1.494 4.479
S 0.071 1.514 -1.631
H 0.570 2.861 0.820
C -0.585 -1.637 5.163
O -2.196 -2.399 0.994
H -0.676 0.193 3.243
H -1.784 2.364 0.480
C 3.075 1.690 -5.329
H -0.719 -1.715 6.241

Harmonic vibrations (cm^-1): 16, 16, 35, 46, 51, 61, 77, 80, 92, 137, 160, 175, 185, 206, 215, 222, 231, 247, 251, 266, 283, 285, 305, 308, 321, 334, 345, 362, 370, 405, 418, 435, 473, 486, 501, 525, 533, 539, 595, 611, 615, 654, 690, 734, 740, 777, 779, 784, 821, 827, 845, 855, 858, 888, 902, 912, 912, 929, 953, 974, 982, 992, 994, 1010, 1023, 1030, 1054, 1057, 1063, 1070, 1083, 1104, 1107, 1120, 1140, 1150, 1159, 1161, 1170, 1172, 1196, 1202, 1215, 1220, 1236, 1251, 1259, 1262, 1282, 1283, 1304, 1307, 1319, 1330, 1334, 1353, 1357, 1363, 1368, 1373, 1376, 1382, 1388, 1390, 1394, 1396, 1399, 1401, 1406, 1410, 1416, 1418, 1423, 1424, 1480, 1482, 1484, 1489, 1490, 1491, 1492, 1495, 1498, 1498, 1500, 1502, 1505, 1506, 1508, 1516, 1528, 1535, 1702, 3016, 3018, 3020, 3020, 3024, 3030, 3036, 3038, 3039, 3042, 3045, 3047, 3051, 3053, 3055, 3055, 3059, 3061, 3065, 3073, 3078, 3079, 3101, 3104, 3107, 3109, 3112, 3112, 3118, 3120, 3122, 3128, 3136, 3140, 3169
Zero-point energy: 330.3 kcal/mol
Entropy at 298.15 K (vibrations below 60 cm^-1 counted as 60): 693.0 J/(mol K)
Rotational constants (GHz): 0.588, 0.098, 0.092

### CC(=O)N([C@@H](C)CNO)[C@@]1(C(F)(F)F)O[C@@H]1S(N)(=O)=O, C8H14F3N3O5S

34
CC(=O)N([C@@H](C)CNO)[C@@]1(C(F)(F)F)O[C@@H]1S(N)(=O)=O
N 1.312 0.643 2.282
H 2.833 0.594 1.122
N 1.157 1.630 -3.067
C -0.718 -0.665 -1.965
H -3.329 1.120 0.243
C 1.136 -1.847 0.438
H -3.221 -0.144 -0.973
C 0.019 -1.294 1.311
H 1.014 2.458 -3.621
C -0.617 0.155 -0.657
O 2.696 1.124 -1.169
C -3.355 0.043 0.090
H 0.734 -2.541 -0.298
H 1.054 -1.251 3.175
C 0.281 1.307 -0.494
H 1.702 -1.076 -0.079
O 2.655 0.225 1.995
O 1.562 3.338 -1.360
O -2.583 -1.193 1.975
H 1.409 1.153 3.152
N -0.982 -0.530 0.531
H 1.836 -2.386 1.071
O -1.083 1.496 -0.794
F -1.389 -1.795 -1.749
H 0.576 1.508 0.536
H -0.373 -0.202 3.103
C -2.303 -0.618 0.941
H 1.624 0.855 -3.509
C 0.504 -0.541 2.549
H -4.316 -0.345 0.410
S 1.570 1.926 -1.539
F 0.489 -1.013 -2.430
H -0.546 -2.136 1.707
F -1.348 -0.002 -2.925

Harmonic vibrations (cm^-1): 43, 50, 65, 77, 89, 95, 113, 122, 136, 144, 172, 186, 190, 217, 235, 259, 263, 304, 313, 322, 334, 346, 368, 376, 419, 427, 430, 453, 464, 478, 492, 514, 542, 576, 593, 604, 628, 640, 700, 753, 794, 824, 864, 890, 909, 956, 978, 984, 1005, 1026, 1054, 1061, 1064, 1087, 1099, 1148, 1155, 1188, 1190, 1206, 1228, 1244, 1298, 1331, 1349, 1357, 1390, 1400, 1411, 1417, 1423, 1434, 1440, 1468, 1472, 1478, 1500, 1501, 1511, 1523, 1582, 1743, 3015, 3061, 3069, 3075, 3085, 3093, 3139, 3146, 3152, 3175, 3500, 3573, 3703, 3757
Zero-point energy: 158.8 kcal/mol
Entropy at 298.15 K (vibrations below 60 cm^-1 counted as 60): 617.5 J/(mol K)
Rotational constants (GHz): 0.402, 0.322, 0.237

### CC(=O)N([C@@H](C)CNO)[C@]1(C(F)(F)F)O[C@H]1S(N)(=O)=O, C8H14F3N3O5S

34
CC(=O)N([C@@H](C)CNO)[C@]1(C(F)(F)F)O[C@H]1S(N)(=O)=O
C -1.294 2.121 -1.256
C -0.343 -1.468 0.486
H 1.293 2.705 2.171
O 0.959 -3.674 0.361
C -0.384 1.970 -0.049
H -0.497 -3.954 -1.736
H -2.006 1.301 -1.335
H -2.018 -3.995 -0.943
N -0.309 1.730 2.394
H 0.320 2.799 -0.024
F 0.843 -1.958 -2.179
O 0.469 2.908 2.638
F -1.013 -0.990 -2.691
C 2.618 -0.403 0.171
C 1.775 0.841 0.298
H -0.717 2.180 -2.177
H -1.942 1.214 1.246
H -1.664 2.970 1.339
C -1.178 1.992 1.259
H -1.863 3.043 -1.155
C 0.134 -0.831 -2.048
O -1.395 -0.721 -0.089
H -0.878 1.664 3.229
F 0.820 0.127 -2.665
N 0.474 0.776 -0.147
H 3.625 -0.139 0.472
S -0.399 -3.249 0.384
N -1.106 -3.578 -1.027
O 2.241 1.874 0.751
O -1.300 -3.627 1.420
H 2.634 -0.779 -0.850
H 2.253 -1.204 0.812
H -0.069 -1.177 1.498
C -0.085 -0.463 -0.560

Harmonic vibrations (cm^-1): 23, 38, 53, 62, 82, 92, 114, 135, 140, 155, 162, 187, 201, 215, 234, 247, 262, 274, 296, 314, 336, 370, 384, 391, 428, 429, 446, 470, 477, 496, 517, 548, 566, 576, 582, 600, 622, 628, 657, 754, 788, 847, 867, 893, 910, 960, 965, 973, 1007, 1030, 1056, 1065, 1069, 1086, 1105, 1138, 1153, 1195, 1197, 1208, 1222, 1246, 1278, 1310, 1336, 1362, 1366, 1383, 1412, 1422, 1425, 1429, 1442, 1446, 1476, 1480, 1503, 1509, 1518, 1541, 1583, 1727, 3014, 3051, 3066, 3095, 3112, 3117, 3130, 3139, 3140, 3178, 3518, 3571, 3684, 3700
Zero-point energy: 158.7 kcal/mol
Entropy at 298.15 K (vibrations below 60 cm^-1 counted as 60): 619.2 J/(mol K)
Rotational constants (GHz): 0.465, 0.256, 0.227

### CC(=O)N([C@@H](CO)c1ccnc(C(F)(F)F)c1)P(C)C, C12H16F3N2O2P

36
CC(=O)N([C@@H](CO)c1ccnc(C(F)(F)F)c1)P(C)C
H 4.568 -0.629 -0.621
H -3.139 -1.886 -1.876
H -1.152 0.647 3.146
C -1.080 2.410 0.807
C 3.539 -0.352 -0.809
H -0.127 2.264 1.315
C 2.038 0.604 -2.202
C 1.237 -0.273 -0.131
H -3.067 -0.116 -1.699
N -1.196 -0.315 0.364
C -1.626 -1.246 -0.566
H 0.745 -2.618 0.948
F 2.496 2.445 -3.593
C 0.152 -0.529 0.896
H -0.687 -2.223 1.914
P -2.209 0.976 0.925
F 2.202 0.542 -4.550
O -0.902 -2.173 -0.880
H -2.678 1.542 3.209
H 1.300 -2.475 3.177
H -0.018 0.674 -1.609
H 0.293 0.211 1.685
C 1.816 1.299 -3.524
H -2.701 -0.206 2.980
O 1.127 -1.635 2.748
C 0.981 0.371 -1.338
H -0.896 2.654 -0.238
H -1.588 3.260 1.265
N 3.302 0.261 -1.968
C -2.161 0.707 2.736
C 2.555 -0.636 0.131
H -3.772 -1.081 -0.420
C -2.992 -1.069 -1.178
H 2.816 -1.125 1.058
C 0.303 -1.876 1.609
F 0.522 1.596 -3.711

Harmonic vibrations (cm^-1): 16, 25, 35, 56, 69, 90, 98, 128, 133, 139, 145, 177, 187, 196, 213, 222, 238, 249, 282, 288, 321, 333, 346, 366, 390, 427, 438, 458, 482, 530, 551, 589, 591, 626, 670, 696, 699, 718, 768, 775, 778, 830, 862, 876, 885, 907, 924, 967, 985, 1003, 1013, 1034, 1046, 1062, 1065, 1086, 1111, 1136, 1162, 1202, 1210, 1216, 1242, 1265, 1275, 1308, 1319, 1328, 1336, 1341, 1362, 1398, 1419, 1443, 1462, 1464, 1466, 1469, 1475, 1478, 1487, 1516, 1523, 1612, 1656, 1731, 3029, 3031, 3040, 3061, 3074, 3113, 3116, 3117, 3128, 3132, 3134, 3172, 3181, 3211, 3231, 3850
Zero-point energy: 173.1 kcal/mol
Entropy at 298.15 K (vibrations below 60 cm^-1 counted as 60): 631.8 J/(mol K)
Rotational constants (GHz): 0.446, 0.211, 0.183

### CC(=O)N([C@@H](OB(O)c1nnnn1C#N)OC(F)(F)F)[C@@H](Cl)CO, C8H9BClF3N6O5

33
CC(=O)N([C@@H](OB(O)c1nnnn1C#N)OC(F)(F)F)[C@@H](Cl)CO
H 2.515 -0.819 -2.243
N 0.472 -1.025 -0.424
N 1.671 4.815 2.500
F -2.946 -2.951 1.527
C -0.372 -0.795 0.720
H 0.211 -0.985 1.617
B -0.245 1.555 1.213
H 3.767 -1.116 -1.016
F -2.253 -1.238 2.639
N -2.282 3.092 0.814
H 2.692 -2.428 -1.527
N -2.557 4.420 0.975
C -1.903 -2.198 1.790
O 1.000 1.573 1.699
N -0.566 4.124 1.604
C 2.759 -1.358 -1.332
C 0.642 4.485 2.087
O -1.445 -1.705 0.615
C 1.837 -0.999 -0.206
H -0.701 -1.329 -4.244
H -0.355 -3.018 -2.022
Cl 0.282 0.557 -2.604
O 2.276 -0.719 0.901
C -0.198 -0.932 -1.701
F -0.977 -2.941 2.401
N -1.554 5.056 1.443
C -0.067 -2.147 -2.609
H 0.958 -2.276 -2.956
H -1.254 -0.789 -1.496
C -1.044 2.907 1.206
H 1.531 0.762 1.602
O -0.926 0.481 0.708
O -0.969 -2.060 -3.680

Harmonic vibrations (cm^-1): 10, 16, 21, 37, 42, 54, 65, 77, 95, 109, 134, 141, 148, 162, 178, 182, 192, 208, 230, 250, 257, 295, 320, 352, 384, 390, 403, 427, 451, 475, 495, 527, 557, 588, 603, 623, 629, 631, 660, 680, 691, 703, 730, 739, 761, 822, 852, 935, 971, 983, 994, 1019, 1060, 1070, 1088, 1100, 1100, 1110, 1136, 1144, 1203, 1210, 1218, 1254, 1265, 1294, 1319, 1324, 1332, 1352, 1396, 1404, 1409, 1416, 1420, 1438, 1461, 1480, 1494, 1498, 1510, 1558, 1716, 2321, 3062, 3068, 3120, 3142, 3148, 3149, 3181, 3552, 3819
Zero-point energy: 135.3 kcal/mol
Entropy at 298.15 K (vibrations below 60 cm^-1 counted as 60): 682.5 J/(mol K)
Rotational constants (GHz): 0.261, 0.156, 0.131